# Calculated bond lengths and angles (isolated molecules, atoms numbered as in the SMILES, hydrogens last)

## C1CC[C@H]2CCSCC[C@@H]2C1

bond: length (Å)
C1-C2: 1.522
C2-C3: 1.523
C3-C4: 1.530
C4-C5: 1.531
C5-C6: 1.527
C6-S7: 1.808
S7-C8: 1.808
C8-C9: 1.527
C9-C10: 1.531
C10-C11: 1.530
C11-C1: 1.523
C10-C4: 1.534

angle: value (degrees)
C2-C1-C11: 110.8
C1-C2-C3: 110.8
C2-C3-C4: 112.4
C3-C4-C5: 109.8
C3-C4-C10: 109.7
C5-C4-C10: 115.1
C4-C5-C6: 114.5
C5-C6-S7: 116.6
C6-S7-C8: 102.8
S7-C8-C9: 116.6
C8-C9-C10: 114.5
C9-C10-C11: 109.8
C9-C10-C4: 115.2
C11-C10-C4: 109.7

## C1CC[C@H]2CCSCC[C@H]2CC1

bond: length (Å)
C1-C2: 1.527
C2-C3: 1.530
C3-C4: 1.535
C4-C5: 1.538
C5-C6: 1.526
C6-S7: 1.804
S7-C8: 1.806
C8-C9: 1.528
C9-C10: 1.532
C10-C11: 1.537
C11-C12: 1.528
C12-C1: 1.524
C10-C4: 1.543

angle: value (degrees)
C2-C1-C12: 115.3
C1-C2-C3: 112.9
C2-C3-C4: 116.8
C3-C4-C5: 108.6
C3-C4-C10: 113.0
C5-C4-C10: 114.9
C4-C5-C6: 114.2
C5-C6-S7: 116.7
C6-S7-C8: 102.3
S7-C8-C9: 114.3
C8-C9-C10: 116.1
C9-C10-C11: 108.9
C9-C10-C4: 114.0
C11-C10-C4: 114.2

## C1CC[C@H]2CCSCC[C@@H]2CC1

bond: length (Å)
C1-C2: 1.523
C2-C3: 1.531
C3-C4: 1.534
C4-C5: 1.537
C5-C6: 1.523
C6-S7: 1.808
S7-C8: 1.808
C8-C9: 1.526
C9-C10: 1.533
C10-C11: 1.533
C11-C12: 1.529
C12-C1: 1.522
C10-C4: 1.551

angle: value (degrees)
C2-C1-C12: 114.8
C1-C2-C3: 113.3
C2-C3-C4: 116.4
C3-C4-C5: 109.5
C3-C4-C10: 115.7
C5-C4-C10: 110.8
C4-C5-C6: 116.1
C5-C6-S7: 117.0
C6-S7-C8: 98.6
S7-C8-C9: 115.2
C8-C9-C10: 116.6
C9-C10-C11: 107.8
C9-C10-C4: 112.1
C11-C10-C4: 116.3